Bonds broken and formed (calculated, isolated molecules, 298.15 K, bond dissociation enthalpies in kcal/mol, ±0.6 kcal/mol)

COC(=O)c1ccc2cccc(S)c2c1 + ammonia (N) → Nc1ccc2cccc(S)c2c1 + methyl formate (COC=O)
Broken: C-C in COC(=O)c1ccc2cccc(S)c2c1 108.2, N-H in ammonia (N) 107.2
Formed: C-N in Nc1ccc2cccc(S)c2c1 104.7, C-H in methyl formate (COC=O) 99.4
ΔH = 215.4 - 204.1 = 11.3 kcal/mol

COC(=O)c1ccc2cccc(SC)c2c1 + methane (C) → ethane (CC) + COC(=O)c1ccc2cccc(S)c2c1
Broken: C-S in COC(=O)c1ccc2cccc(SC)c2c1 65.5, C-H in methane (C) 104.7
Formed: C-C in ethane (CC) 90.0, S-H in COC(=O)c1ccc2cccc(S)c2c1 79.0
ΔH = 170.2 - 169.0 = 1.2 kcal/mol

COC(=O)c1ccc2cccc([N+](=O)[O-])c2c1 + chloromethane (CCl) → Cc1ccc2cccc([N+](=O)[O-])c2c1 + COC(=O)Cl
Broken: C-C in COC(=O)c1ccc2cccc([N+](=O)[O-])c2c1 107.6, C-Cl in chloromethane (CCl) 83.6
Formed: C-C in Cc1ccc2cccc([N+](=O)[O-])c2c1 104.2, C-Cl in COC(=O)Cl 86.0
ΔH = 191.2 - 190.2 = 1.0 kcal/mol

COC(=O)c1cccc2ccc(C#N)cc12 + hydrogen bromide (Br) → bromomethane (CBr) + N#Cc1ccc2cccc(C(=O)O)c2c1
Broken: C-O in COC(=O)c1cccc2ccc(C#N)cc12 87.6, Br-H in hydrogen bromide (Br) 87.2
Formed: C-Br in bromomethane (CBr) 70.2, O-H in N#Cc1ccc2cccc(C(=O)O)c2c1 109.3
ΔH = 174.8 - 179.5 = -4.7 kcal/mol

COC(=O)c1cccc2ccc(C(C)(C)C)cc12 + water (O) → tert-butanol (CC(C)(C)O) + 1-methoxycarbonylnaphthalene (COC(=O)c1cccc2ccccc12)
Broken: C-C in COC(=O)c1cccc2ccc(C(C)(C)C)cc12 99.1, O-H in water (O) 118.6
Formed: C-O in tert-butanol (CC(C)(C)O) 96.1, C-H in 1-methoxycarbonylnaphthalene (COC(=O)c1cccc2ccccc12) 112.5
ΔH = 217.7 - 208.6 = 9.1 kcal/mol